Reaction thermochemistry (computed, gas phase, 298.15 K, from a machine-learned potential, ±0.6 kcal/mol)

reaction	type	heat of reaction (kcal/mol)
NC(=O)C1CCC([N+](=O)[O-])C1 + 3 [H][H] = NC(=O)C1CCC(N)C1 + 2 O	reduction of the nitro group with hydrogen	-103.7
NC1CCC(N)C1 + ClCl = NC1CCC(N)(Cl)C1 + Cl	chlorination of a saturated carbon	-37.9
NC1CCC(O)C1 = NC1CC=CC1 + O	loss of water	11.6
NCC1CCC(C(=O)O)C1 + ClCl = NCC1(Cl)CCC(C(=O)O)C1 + Cl	chlorination of a saturated carbon	-34.4
NCC1CCC([N+](=O)[O-])C1 + 3 [H][H] = NCC1CCC(N)C1 + 2 O	reduction of the nitro group with hydrogen	-101.5
O=C(O)C1CCC(C(=O)O)C1 + CN = CNC(=O)C1CCC(C(=O)O)C1 + O	condensation of the acid with methylamine	-8.2
O=C(O)C1CCC(c2ccccc2)C1 + ClCl = O=C(O)C1CCC(c2cccc(Cl)c2)C1 + Cl	chlorination of the aromatic ring	-29.8
O=[N+]([O-])C1CCC(CO)C1 = C=C1CCC([N+](=O)[O-])C1 + O	loss of water	8.0